Calculated tautomers (gas phase, 298.15 K, ±0.02 eV)

tautomer A: tautomer B | ΔH (A to B) (eV) | ΔG (A to B) (eV) | B at equilibrium (%)
CC(=O)CC=NCC(=O)O: CC(O)=CC=NC=C(O)O | 0.630 | 0.682 | <1
CC(=O)CC=NCC(=O)O: CC(O)=CC=NCC(=O)O | -0.071 | -0.012 | 62
CC(=O)CC=NCC(=O)O: C=C(O)CC=NCC(=O)O | 0.489 | 0.525 | <1
CC(=O)CC=NCC(=O)O: CC(=O)C=CNC=C(O)O | 0.812 | 0.838 | <1
CC(=O)CC=NCC(N)=O: CC(O)=CC=NC=C(N)O | 0.631 | 0.708 | <1
CC(=O)CC=NCC(N)=O: C=C(O)CC=NCC(=N)O | 0.990 | 1.057 | <1
CC(=O)CC=NCC(N)=O: CC(=O)C=CNCC(=N)O | 0.221 | 0.263 | <1
CC(=O)CC=NCC(N)=O: C=C(O)C=CNCC(=N)O | 0.982 | 1.055 | <1
CC(=O)CC=NCOC(F)(F)F: CC(=O)C=CNCOC(F)(F)F | -0.408 | -0.369 | >99
CC(=O)CC=NCOC(F)(F)F: C=C(O)CC=NCOC(F)(F)F | 0.414 | 0.456 | <1
CC(=O)CC=NCOC(F)(F)F: CC(O)=CC=NCOC(F)(F)F | -0.174 | -0.111 | 99
CC(=O)CC=NCOC(F)(F)F: C=C(O)C=CNCOC(F)(F)F | 0.316 | 0.368 | <1
CC(=O)CN=CC#N: CC(O)=CN=CC#N | -0.080 | -0.050 | 87
CC(=O)CN=CC#N: C=C(O)CN=CC#N | 0.510 | 0.531 | <1